**Electron affinities of radicals (computed, isolated molecules, 298.15 K, machine-learned potential, ±0.5 kcal/mol)**

{"radical": "COC(=O)[CH]NCCc1ccccc1", "anion": "COC(=O)[CH-]NCCc1ccccc1", "electron_affinity_kcal_per_mol": 26.2}
{"radical": "COC(=O)C[N]CCc1ccccc1", "anion": "COC(=O)C[N-]CCc1ccccc1", "electron_affinity_kcal_per_mol": 31.7}
{"radical": "CCCC([O])CC", "anion": "CCCC([O-])CC", "electron_affinity_kcal_per_mol": 47.0}
{"radical": "[O]CC(Cl)CF", "anion": "[O-]CC(Cl)CF", "electron_affinity_kcal_per_mol": 59.5}